# Bonds broken and formed, calculated (gas phase, 298.15 K, bond dissociation enthalpies in kcal/mol, from a machine-learned potential, ±0.5 kcal/mol)

OCCc1cnno1 + methane, C → ethanol, CCO + Cc1cnno1; broken C-C in OCCc1cnno1 75.7, C-H in methane, C 104.7; formed C-C in ethanol, CCO 87.0, C-H in Cc1cnno1 91.1; ΔH 180.4 - 178.1 = 2.3 kcal/mol